# Calculated tautomeric equilibria (gas phase, 298.15 K, ±0.02 eV)

tautomer A: tautomer B; ΔH (A to B) (eV); ΔG (A to B) (eV); B at equilibrium (%)
CCN=C(O)OC=C(O)OC: CCNC(=O)OCC(=O)OC; -1.922; -1.942; >99
CCNC(=O)OC=C(O)OC: CCNC(=O)OCC(=O)OC; -1.129; -1.136; >99
CCN=C(O)OCC(=O)OC: CCNC(=O)OCC(=O)OC; -0.856; -0.861; >99
CCN=C(O)OC=C(N)O: CCNC(=O)OCC(N)=O; -1.989; -1.968; >99
CCN=C(O)OCC(N)=O: CCNC(=O)OCC(N)=O; -0.848; -0.860; >99
CCNC(=O)OC=C(N)O: CCNC(=O)OCC(N)=O; -1.136; -1.095; >99
CCN=C(O)OCC(=N)O: CCNC(=O)OCC(N)=O; -1.381; -1.384; >99
CCN=C(O)OCC1CC1: CCNC(=O)OCC1CC1; -0.857; -0.859; >99
CCN=C(O)OCCl: CCNC(=O)OCCl; -0.841; -0.854; >99
CCN=C(O)OCO: CCNC(=O)OCO; -0.809; -0.825; >99
CCN=C(O)OCS(C)(=O)=O: CCNC(=O)OCS(C)(=O)=O; -0.873; -0.887; >99
CCNC(=O)OC=[N+]([O-])O: CCNC(=O)OC[N+](=O)[O-]; -0.727; -0.696; >99
CCN=C(O)OC=[N+]([O-])O: CCNC(=O)OC[N+](=O)[O-]; -1.675; -1.668; >99
CCN=C(O)OC[N+](=O)[O-]: CCNC(=O)OC[N+](=O)[O-]; -0.883; -0.886; >99
CCOC(O)=NC: CCOC(=O)NC; -0.825; -0.829; >99
CCOC(O)=NCBr: CCOC(=O)NCBr; -0.808; -0.817; >99
CCOC(O)=NCC(=O)O: CCOC(=O)NCC(=O)O; -0.786; -0.804; >99
CCOC(O)=NC=C(O)O: CCOC(=O)NCC(=O)O; -1.637; -1.643; >99
CCOC(=O)NC=C(O)O: CCOC(=O)NCC(=O)O; -0.881; -0.924; >99
CCOC(O)=NCC(F)(F)F: CCOC(=O)NCC(F)(F)F; -0.767; -0.761; >99
CCOC(O)=NCCN: CCOC(=O)NCCN; -0.746; -0.798; >99